**Computed bond strengths (isolated molecules, 298.15 K, some bonds left out, from a machine-learned potential, ±2 kJ/mol)**

**CC(C)(C)C1CCCC(C=O)N1**

bond,radicals formed,bond dissociation enthalpy (kJ/mol)
C-C,[CH3] + C[C](C)C1CCCC(C=O)N1,363
C-C,C[C](C)C + O=CC1CCC[CH]N1,335
C-C,CC(C)(C)C1CCC[CH]N1 + [CH]=O,320
C-H,[CH2]C(C)(C)C1CCCC(C=O)N1 + [H],424
C-H,CC(C)(C)[C]1CCCC(C=O)N1 + [H],382
C-H,CC(C)(C)C1[CH]CCC(C=O)N1 + [H],422
C-H,CC(C)(C)C1C[CH]CC(C=O)N1 + [H],418
C-H,CC(C)(C)C1CC[CH]C(C=O)N1 + [H],424
C-H,CC(C)(C)C1CCCC([C]=O)N1 + [H],370
N-H,CC(C)(C)C1CCCC(C=O)[N]1 + [H],395

**CS(=O)(=O)COCC(N)=O**

bond,radicals formed,bond dissociation enthalpy (kJ/mol)
C-S,[CH3] + NC(=O)COC[S](=O)=O,304
C-S,C[S](=O)=O + [CH2]OCC(N)=O,282
C-O,[CH2]S(C)(=O)=O + NC(=O)C[O],361
C-O,CS(=O)(=O)C[O] + [CH2]C(N)=O,357
C-C,[CH2]OCS(C)(=O)=O + N[C]=O,361
C-N,CS(=O)(=O)COC[C]=O + [NH2],422
C-H,[CH2]S(=O)(=O)COCC(N)=O + [H],439
C-H,CS(=O)(=O)[CH]OCC(N)=O + [H],396
C-H,CS(=O)(=O)CO[CH]C(N)=O + [H],388
N-H,CS(=O)(=O)COCC([NH])=O + [H],481

**COC(=O)CC(C)CC#N**

bond,radicals formed,bond dissociation enthalpy (kJ/mol)
C-O,[CH3] + CC(CC#N)CC([O])=O,373
C-O,C[O] + CC(C[C]=O)CC#N,423
C-C,CO[C]=O + [CH2]C(C)CC#N,398
C-C,[CH2]C(=O)OC + C[CH]CC#N,365
C-C,COC(=O)C[CH]CC#N + [CH3],381
C-C,C[CH]CC(=O)OC + [CH2]C#N,350
C-C,[CH2]C(C)CC(=O)OC + [C]#N,513
C-H,COC(=O)[CH]C(C)CC#N + [H],400
C-H,COC(=O)C[C](C)CC#N + [H],412
C-H,[CH2]C(CC#N)CC(=O)OC + [H],430
C-H,COC(=O)CC(C)[CH]C#N + [H],393

**C=Cc1cccc(C=CCC(N)=O)c1**

bond,radicals formed,bond dissociation enthalpy (kJ/mol)
C-C,[CH]=C + NC(=O)CC=Cc1c[c]ccc1,485
C-C,C=Cc1c[c]ccc1 + [CH]=CCC(N)=O,491
C-C,[CH]=Cc1cccc(C=C)c1 + [CH2]C(N)=O,411
C-C,[CH2]C=Cc1cccc(C=C)c1 + N[C]=O,287
C-N,C=Cc1cccc(C=CC[C]=O)c1 + [NH2],415
C-H,[CH]=Cc1cccc(C=CCC(N)=O)c1 + [H],469
C-H,C=[C]c1cccc(C=CCC(N)=O)c1 + [H],432
C-H,C=Cc1[c]ccc(C=CCC(N)=O)c1 + [H],471
C-H,C=Cc1c[c]cc(C=CCC(N)=O)c1 + [H],472
C-H,C=Cc1cc[c]c(C=CCC(N)=O)c1 + [H],470
C-H,C=Cc1cccc([C]=CCC(N)=O)c1 + [H],440
C-H,C=Cc1cccc(C=[C]CC(N)=O)c1 + [H],454
C-H,C=Cc1cccc(C=C[CH]C(N)=O)c1 + [H],326
N-H,C=Cc1cccc(C=CCC([NH])=O)c1 + [H],474
C-H,C=Cc1[c]c(C=CCC(N)=O)ccc1 + [H],471